## Computed conformers (gas phase, atoms numbered as in the SMILES, hydrogens last, ±0.4 kJ/mol)

### C1CC[C@@H]2O[C@@H]3CC[C@@H]3C[C@H]2C1

| conformer | shape | ΔE (kJ/mol) |
| --- | --- | --- |
| 1 | O5 on C4 equatorial; C10 on C11 equatorial; C3 on C4 equatorial; C7 on C6 axial; C8 on C9 axial; C12 on C11 equatorial | 0.0 |
| 2 | differs in other angles | 19.5 |
| 3 | differs in other angles | 28.3 |

### C1CC[C@@H]2O[C@@H]3CC[C@H]3C[C@@H]2C1

| conformer | shape | ΔE (kJ/mol) |
| --- | --- | --- |
| 1 | O5 on C4 axial; C10 on C11 equatorial; C3 on C4 equatorial; C7 on C6 equatorial; C8 on C9 equatorial; C12 on C11 axial | 0.0 |
| 2 | differs in other angles | 19.7 |
| 3 | differs in other angles | 22.8 |

### C1CC[C@@H]2O[C@@H]3CSC[C@@H]3C[C@H]2C1

| conformer | shape | ΔE (kJ/mol) |
| --- | --- | --- |
| 1 | O5 on C4 equatorial; C11 on C12 equatorial; C3 on C4 equatorial; C7 on C6 equatorial; C9 on C10 axial; C13 on C12 equatorial | 0.0 |
| 2 | differs in other angles | 26.5 |
| 3 | differs in other angles | 26.8 |

### C1CC[C@@H]2O[C@@H]3CSC[C@H]3C[C@H]2C1

| conformer | shape | ΔE (kJ/mol) |
| --- | --- | --- |
| 1 | O5 on C4 equatorial; C11 on C12 equatorial; C3 on C4 equatorial; C7 on C6 equatorial; C9 on C10 equatorial; C13 on C12 equatorial | 0.0 |
| 2 | differs in other angles | 26.4 |

### C1CC[C@@H]2O[C@H]3CSC[C@@H]3C[C@H]2C1

| conformer | shape | ΔE (kJ/mol) |
| --- | --- | --- |
| 1 | differs in other angles | 0.0 |
| 2 | differs in other angles | 32.2 |

### C1CC[C@@H]2O[C@@H]3SCCC[C@@H]3CC[C@H]2C1

| conformer | shape | ΔE (kJ/mol) |
| --- | --- | --- |
| 1 | O5 on C4 equatorial; C13 on C14 equatorial; O5 on C6 axial; C12 on C11 equatorial | 0.0 |
| 2 | O5 on C4 equatorial; C13 on C14 equatorial; O5 on C6 equatorial; C12 on C11 axial | 12.0 |
| 3 | differs in other angles | 15.2 |
| 4 | differs in other angles | 21.2 |